Calculated geometry and vibrations (gas phase, Å, at the energy minimum):

CP(C)n1ccc([C@](C)(COC(F)(F)F)N[C@H]2OC[C@H](Cl)S2)n1, C12H18ClF3N3O2PS:

41
CP(C)n1ccc([C@](C)(COC(F)(F)F)N[C@H]2OC[C@H](Cl)S2)n1 C12H18ClF3N3O2PS
C -0.0794 4.1229 0.2245
P -1.8537 3.8728 -0.1240
C -2.4584 3.6282 1.5799
N -1.8045 2.2074 -0.6407
C -2.2623 1.7261 -1.8283
C -1.9876 0.3827 -1.8663
C -1.3448 0.1236 -0.6343
C -0.8241 -1.1962 -0.1350
C -1.9793 -2.1876 0.0064
C -0.1605 -0.9811 1.2274
O 0.4003 -2.2591 1.6000
C 1.1307 -2.2546 2.7153
F 1.5547 -3.4891 2.9398
F 2.2046 -1.4592 2.6305
F 0.4399 -1.8484 3.7864
N 0.0873 -1.7527 -1.1411
C 1.1979 -0.9616 -1.5541
O 2.1844 -0.6583 -0.5810
C 3.1810 -1.6551 -0.5542
C 3.6062 -1.8825 -1.9964
Cl 4.7577 -0.6138 -2.5299
S 2.0595 -1.8781 -2.8967
N -1.2321 1.2234 0.0979
H 0.0377 5.0831 0.7278
H 0.3144 3.3276 0.8555
H 0.4770 4.1570 -0.7104
H -3.5036 3.3251 1.5598
H -1.8682 2.8777 2.1029
H -2.3883 4.5818 2.1038
H -2.7401 2.3805 -2.5366
H -2.2002 -0.3116 -2.6591
H -1.6064 -3.1560 0.3378
H -2.4775 -2.3113 -0.9521
H -2.7002 -1.8244 0.7375
H 0.6322 -0.2432 1.1686
H -0.8990 -0.6833 1.9689
H 0.3670 -2.6944 -0.8993
H 0.8359 -0.0015 -1.9117
H 2.7970 -2.5957 -0.1447
H 3.9951 -1.2884 0.0634
H 4.1099 -2.8330 -2.1382

Vibrational wavenumbers, cm⁻¹: 10, 23, 29, 35, 44, 48, 54, 76, 84, 91, 123, 137, 173, 187, 195, 208, 212, 224, 240, 259, 261, 282, 300, 305, 326, 355, 378, 378, 420, 440, 471, 484, 527, 552, 584, 615, 626, 628, 642, 661, 698, 702, 708, 728, 738, 746, 782, 787, 826, 838, 881, 885, 901, 910, 919, 937, 953, 964, 979, 981, 996, 1012, 1054, 1068, 1078, 1086, 1138, 1158, 1184, 1189, 1196, 1204, 1225, 1248, 1255, 1262, 1272, 1291, 1303, 1315, 1317, 1329, 1360, 1375, 1395, 1407, 1415, 1437, 1456, 1468, 1468, 1479, 1484, 1486, 1501, 1503, 1511, 1531, 1566, 3015, 3036, 3038, 3046, 3090, 3124, 3127, 3127, 3129, 3138, 3140, 3141, 3142, 3144, 3172, 3257, 3276, 3543
Zero-point energy: 8.447 eV
Entropy at 298.15 K (vibrations below 60 cm^-1 counted as 60): 697.6 J/(mol K)
Rotational constants (GHz): 0.218, 0.143, 0.111

CP(C)n1ccc([C@](C)(COC(F)(F)F)N[C@@H]2OC[C@H](Cl)S2)n1, C12H18ClF3N3O2PS:

41
CP(C)n1ccc([C@](C)(COC(F)(F)F)N[C@@H]2OC[C@H](Cl)S2)n1 C12H18ClF3N3O2PS
C -1.1666 -3.5302 3.3315
P 0.6386 -3.3029 3.1885
C 0.9338 -4.2344 1.6465
N 0.6594 -1.6834 2.5447
C 1.4812 -0.6777 2.9469
C 1.2471 0.4013 2.1296
C 0.2509 -0.0488 1.2374
C -0.4346 0.7136 0.1287
C -1.7933 1.2060 0.6223
C -0.6752 -0.2269 -1.0514
O 0.6213 -0.6120 -1.5428
C 0.6236 -1.6178 -2.4176
F -0.1369 -1.3718 -3.4916
F 0.1704 -2.7639 -1.8898
F 1.8652 -1.8174 -2.8241
N 0.4398 1.8359 -0.2253
C -0.0982 2.9080 -0.9670
O -0.5311 2.5515 -2.2717
C -0.5580 3.7078 -3.0732
C 0.8075 4.3730 -2.9389
Cl 2.0039 3.5827 -4.0154
S 1.2018 4.2003 -1.1992
N -0.1003 -1.3031 1.4876
H -1.6677 -3.2674 2.4014
H -1.5510 -2.9138 4.1420
H -1.3618 -4.5755 3.5723
H 0.7912 -5.2952 1.8551
H 0.2538 -3.9190 0.8567
H 1.9618 -4.0852 1.3209
H 2.1572 -0.8204 3.7719
H 1.7158 1.3673 2.1562
H -1.6586 1.9227 1.4309
H -2.3681 1.6702 -0.1793
H -2.3562 0.3572 1.0055
H -1.2123 -1.1107 -0.7121
H -1.2146 0.2858 -1.8441
H 1.2897 1.4984 -0.6624
H -0.9311 3.3605 -0.4278
H -0.7643 3.4048 -4.0951
H -1.3238 4.4105 -2.7246
H 0.7896 5.4197 -3.2228

Vibrational wavenumbers, cm⁻¹: 13, 16, 22, 24, 34, 48, 57, 74, 86, 110, 130, 143, 169, 186, 189, 205, 212, 218, 245, 266, 277, 281, 299, 307, 317, 361, 370, 382, 438, 440, 478, 488, 518, 536, 575, 611, 622, 631, 641, 655, 690, 700, 704, 728, 740, 762, 787, 794, 837, 842, 881, 882, 886, 909, 910, 953, 956, 959, 978, 992, 998, 1031, 1052, 1075, 1093, 1102, 1144, 1164, 1183, 1197, 1200, 1219, 1248, 1259, 1262, 1274, 1283, 1289, 1312, 1314, 1323, 1329, 1368, 1377, 1388, 1404, 1408, 1434, 1455, 1468, 1468, 1484, 1488, 1499, 1501, 1507, 1514, 1526, 1558, 3004, 3036, 3038, 3041, 3068, 3082, 3122, 3126, 3129, 3135, 3139, 3140, 3141, 3142, 3151, 3260, 3286, 3523
Zero-point energy: 8.451 eV
Entropy at 298.15 K (vibrations below 60 cm^-1 counted as 60): 694.8 J/(mol K)
Rotational constants (GHz): 0.340, 0.114, 0.097

CP(C)n1ccc([C@](C)(COC(F)(F)F)N[C@@H]2OC[C@@H](Cl)S2)n1, C12H18ClF3N3O2PS:

41
CP(C)n1ccc([C@](C)(COC(F)(F)F)N[C@@H]2OC[C@@H](Cl)S2)n1 C12H18ClF3N3O2PS
C 1.5191 -0.6160 -3.8441
P 3.0717 -0.3575 -2.9195
C 3.4714 -2.0928 -2.5202
N 2.4028 0.1326 -1.3858
C 2.7410 1.2537 -0.6921
C 1.9713 1.2901 0.4430
C 1.1746 0.1265 0.3579
C 0.1681 -0.3657 1.3630
C 0.8971 -1.0347 2.5276
C -0.7563 -1.3727 0.6767
O -1.7181 -1.7767 1.6674
C -2.5304 -2.7724 1.2990
F -3.3874 -2.9940 2.2796
F -3.2197 -2.4936 0.1893
F -1.8667 -3.9114 1.0600
N -0.5480 0.7854 1.9110
C -1.2967 1.5801 1.0186
O -1.2846 2.9199 1.4413
C -2.2254 3.6213 0.6660
C -3.5622 2.8701 0.7414
Cl -4.5308 3.2257 -0.7184
S -3.1125 1.1392 0.9278
N 1.4321 -0.5665 -0.7436
H 0.8362 -1.2622 -3.2952
H 1.7631 -1.0710 -4.8045
H 1.0420 0.3441 -4.0330
H 4.3145 -2.1263 -1.8327
H 3.7608 -2.5980 -3.4421
H 2.6164 -2.6004 -2.0770
H 3.4946 1.9227 -1.0694
H 1.9554 2.0389 1.2141
H 0.1852 -1.3712 3.2799
H 1.4582 -1.8958 2.1686
H 1.5871 -0.3260 2.9800
H -1.2782 -0.9201 -0.1662
H -0.1919 -2.2351 0.3286
H -1.0834 0.5347 2.7309
H -0.8778 1.5002 0.0126
H -2.3048 4.6291 1.0627
H -1.9148 3.6597 -0.3823
H -4.1730 3.1865 1.5793

Vibrational wavenumbers, cm⁻¹: 9, 22, 27, 31, 38, 43, 47, 67, 82, 101, 119, 145, 168, 186, 194, 206, 208, 230, 244, 253, 262, 273, 285, 295, 324, 356, 363, 386, 400, 441, 464, 472, 501, 521, 555, 578, 614, 626, 640, 656, 667, 674, 702, 727, 737, 745, 789, 792, 834, 838, 881, 888, 899, 910, 923, 962, 978, 986, 992, 1001, 1010, 1014, 1052, 1069, 1087, 1121, 1139, 1171, 1188, 1193, 1222, 1230, 1234, 1252, 1258, 1271, 1291, 1300, 1306, 1312, 1315, 1329, 1361, 1378, 1402, 1406, 1413, 1430, 1456, 1468, 1468, 1481, 1484, 1491, 1504, 1510, 1518, 1535, 1564, 3026, 3036, 3038, 3046, 3048, 3071, 3127, 3129, 3130, 3131, 3137, 3139, 3141, 3141, 3146, 3259, 3279, 3553
Zero-point energy: 8.442 eV
Entropy at 298.15 K (vibrations below 60 cm^-1 counted as 60): 701.1 J/(mol K)
Rotational constants (GHz): 0.213, 0.138, 0.106

CO[C@H](O)C/C=C/N1CS[C@H]2C[C@H](CO)N[C@@]21N, C11H21N3O3S:

39
CO[C@H](O)C/C=C/N1CS[C@H]2C[C@H](CO)N[C@@]21N C11H21N3O3S
C 1.1164 2.6784 4.8937
O 1.1781 2.9325 3.5014
C 2.1561 2.1684 2.8541
O 3.4532 2.5613 3.2313
C 1.9231 2.3139 1.3610
C 0.5916 1.7844 0.9301
C 0.4774 0.7113 0.1354
N -0.7027 0.0765 -0.2360
C -1.9547 0.7950 0.0006
S -3.2460 0.0969 -1.1255
C -2.1121 -1.2454 -1.5252
C -2.0576 -2.0747 -2.7906
C -0.5316 -2.4596 -2.8122
C -0.2801 -3.9311 -2.5925
O -0.8220 -4.2845 -1.3231
N 0.1641 -1.6669 -1.7534
C -0.7547 -0.5655 -1.5377
N -0.6130 0.3117 -2.6830
H 0.8262 1.6414 5.0815
H 0.3616 3.3423 5.3035
H 2.0751 2.8736 5.3733
H 2.0797 1.1210 3.1615
H 3.5746 3.4663 2.9301
H 2.0110 3.3795 1.1256
H 2.7278 1.7906 0.8439
H -0.2846 2.2689 1.3396
H 1.3616 0.2164 -0.2521
H -1.8555 1.8612 -0.2264
H -2.2602 0.6843 1.0394
H -2.0986 -1.9250 -0.6731
H -2.3105 -1.4916 -3.6719
H -2.6927 -2.9556 -2.7353
H -0.1102 -2.1832 -3.7766
H -0.7595 -4.5016 -3.3919
H 0.7955 -4.1243 -2.6180
H -0.6202 -5.2039 -1.1472
H 0.1506 -2.2265 -0.9047
H 0.3237 0.6938 -2.6923
H -1.2811 1.0702 -2.6375

Vibrational wavenumbers, cm⁻¹: 20, 39, 46, 70, 81, 96, 108, 126, 140, 184, 205, 229, 242, 251, 256, 264, 279, 309, 316, 323, 349, 359, 392, 456, 482, 490, 502, 540, 567, 599, 624, 666, 684, 758, 787, 804, 818, 832, 858, 893, 912, 947, 953, 981, 985, 994, 1019, 1041, 1048, 1053, 1087, 1100, 1118, 1130, 1139, 1154, 1167, 1181, 1187, 1197, 1204, 1228, 1233, 1245, 1265, 1273, 1280, 1288, 1309, 1322, 1324, 1334, 1356, 1364, 1372, 1387, 1390, 1403, 1436, 1447, 1469, 1475, 1480, 1492, 1500, 1519, 1519, 1523, 1626, 1708, 3006, 3015, 3017, 3019, 3036, 3065, 3072, 3085, 3089, 3093, 3094, 3094, 3144, 3149, 3158, 3188, 3480, 3503, 3599, 3811, 3864
Zero-point energy: 9.100 eV
Entropy at 298.15 K (vibrations below 60 cm^-1 counted as 60): 593.8 J/(mol K)
Rotational constants (GHz): 0.677, 0.158, 0.145